# Geometry and vibrations of O=Cc1cccc(Cl)n1, C6H4ClNO, computed (isolated molecules, Å, at the energy minimum)

13
O=Cc1cccc(Cl)n1
H -1.9670 -2.2418 -0.5370
C -1.3870 -1.9152 0.3396
C 0.2461 -0.1741 1.1050
H 1.6423 1.4027 1.5528
O -1.4417 -2.4826 1.4044
H 1.5575 2.3201 -0.7736
C 1.0179 0.9406 0.8019
C 0.9783 1.4574 -0.4838
C 0.1551 0.8225 -1.4130
C -0.5340 -0.7190 0.0953
Cl 0.0872 1.4475 -3.0242
H 0.2327 -0.6249 2.0858
N -0.5874 -0.2333 -1.1534

Vibrational wavenumbers, cm⁻¹: 98, 178, 181, 231, 310, 412, 434, 485, 562, 645, 737, 743, 814, 888, 934, 1006, 1015, 1024, 1096, 1162, 1180, 1251, 1311, 1375, 1451, 1472, 1610, 1626, 1764, 2988, 3202, 3222, 3228
Zero-point energy: 2.395 eV
Entropy at 298.15 K (vibrations below 60 cm^-1 counted as 60): 362.3 J/(mol K)
Rotational constants (GHz): 3.119, 0.869, 0.680